Binding of pairs of molecules (calculated, isolated molecules, best geometry found, against the relaxed molecules far apart, machine-learned potential, ±0.4 kJ/mol)

| pair | interaction energy (kJ/mol) |
| --- | --- |
| C[C@@H](Cl)CN with chlorobenzene, Clc1ccccc1 | -17 |
| aniline, Nc1ccccc1 with cyclopentadiene, C1=CCC=C1 | -21 |
| C[C@@H](O)[C@@H](O)F with formamide, NC=O | -42 |